**Computed bonds broken and formed (gas phase, 298.15 K, bond dissociation enthalpies in kcal/mol, ±0.5 kcal/mol)**

O=Cn1ncnn1 + BrBr -> O=C(Br)n1ncnn1 + Br; broken C-H in O=Cn1ncnn1 98.5, Br-Br in BrBr 46.0; formed C-Br in O=C(Br)n1ncnn1 67.4, H-Br in Br 87.2; ΔH 144.5 - 154.6 = -10.1 kcal/mol

O=Cn1nncc1F + CCl -> C + O=Cn1nnc(Cl)c1F; broken H-C in O=Cn1nncc1F 121.5, C-Cl in CCl 83.6; formed H-C in C 104.7, C-Cl in O=Cn1nnc(Cl)c1F 100.3; ΔH 205.1 - 205.0 = 0.1 kcal/mol

O=Cn1nnnc1F + S -> O=CS + Fc1nnn[nH]1; broken C-N in O=Cn1nnnc1F 88.5, S-H in S 90.9; formed C-S in O=CS 73.9, N-H in Fc1nnn[nH]1 105.7; ΔH 179.4 - 179.6 = -0.2 kcal/mol